## Bond lengths and angles of O=C[C@H](/C=C/[SiH3])C(=O)O (computed, gas phase, atoms numbered as in the SMILES, hydrogens last)

bond	length (Å)
O1=C2	1.203
C2-C3	1.524
C3-C4	1.518
C4=C5	1.338
C5-Si6	1.857
C3-C7	1.504
C7=O8	1.204
C7-O9	1.343

angle	value (degrees)
O1-C2-C3	122.8
C2-C3-C4	106.5
C2-C3-C7	110.2
C4-C3-C7	111.3
C3-C4-C5	125.9
C4-C5-Si6	122.0
C3-C7-O8	124.8
C3-C7-O9	111.9
O8-C7-O9	123.3